Calculated geometry (isolated molecules, Å, at the energy minimum):

21
C8H10O2S
C 0.99 1.76 0.54
C -0.29 1.40 0.30
C -0.01 3.35 -0.65
C -1.70 -0.65 -0.35
O -0.92 2.37 -0.43
C 0.72 -3.16 -0.54
S 0.99 -1.42 -0.19
H -1.43 -0.43 -1.38
H -0.85 -1.86 1.33
C -0.61 -1.16 0.55
H -1.73 0.40 1.58
H -2.70 -1.04 -0.21
H -0.36 4.20 -1.22
C 1.18 3.04 -0.08
H 0.54 -3.68 0.40
H -0.13 -3.27 -1.22
H 1.63 -3.53 -1.01
H 1.72 1.17 1.08
C -1.12 0.25 0.70
O 2.00 -1.38 0.90
H 2.08 3.63 -0.11

Structure: C[S@](=O)[C@@H]1C[C@@H]1c1ccco1